**Computed isomers of C16H28O3 (gas phase, 298.15 K, machine-learned potential, ±1.2 kJ/mol)**

isomer: ΔH relative to the lowest isomer listed (kJ/mol)
CC(C)[C@]1(C)C[C@H](C)C[C@H](C(=O)OC2CCCC2)O1: 0.0
CC(C)[C@]1(C)C[C@@H](C)C[C@@H](C(=O)OC2CCCC2)O1: 4.1
CC(C)[C@]1(C)C[C@H](C)C[C@@H](C(=O)OC2CCCC2)O1: 6.5
CC(C)[C@]1(C)C[C@@H](C)C[C@H](C(=O)OC2CCCC2)O1: 17.0